Computed conformers of CCO[C@@H]1[C@@H](C)[C@H]1[C@H](C)O (gas phase, atoms numbered as in the SMILES, hydrogens last, machine-learned potential, ±0.004 eV)

| conformer | shape | energy above the lowest (eV) |
| --- | --- | --- |
| 1 | C1-C2-O3-C4 -180°; C2-O3-C4-C5 151°; C5-C7-C8-C9 -87°; C7-C8-O10-H26 -51° | 0.000 |
| 2 | C1-C2-O3-C4 179°; C2-O3-C4-C5 -81°; C5-C7-C8-C9 -87°; C7-C8-O10-H26 -44° | 0.005 |
| 3 | C1-C2-O3-C4 -177°; C2-O3-C4-C5 153°; C5-C7-C8-C9 -84°; C7-C8-O10-H26 63° | 0.038 |
| 4 | C1-C2-O3-C4 178°; C2-O3-C4-C5 -82°; C5-C7-C8-C9 -91°; C7-C8-O10-H26 48° | 0.052 |
| 5 | C1-C2-O3-C4 179°; C2-O3-C4-C5 -82°; C5-C7-C8-C9 -174°; C7-C8-O10-H26 70° | 0.076 |